Reaction enthalpies from bond strengths (calculated, isolated molecules, 298.15 K, bond dissociation enthalpies in kJ/mol, ±2 kJ/mol):

CONc1ccncn1 + hydrogen, [H][H] → methane, C + ONc1ccncn1
Broken: C-O in CONc1ccncn1 223.2, H-H in hydrogen, [H][H] 435.4
Formed: C-H in methane, C 438.0, O-H in ONc1ccncn1 309.0
ΔH = 658.6 - 747.0 = -88.4 kJ/mol

C=Cc1ccc(C=C)[nH]1 + hydrogen sulfide, S → C=CS + C=Cc1ccc[nH]1
Broken: C-C in C=Cc1ccc(C=C)[nH]1 524.7, S-H in hydrogen sulfide, S 380.5
Formed: C-S in C=CS 360.7, C-H in C=Cc1ccc[nH]1 500.5
ΔH = 905.2 - 861.2 = 44.0 kJ/mol

CC(C)(C)c1ccncc1N + hydrogen bromide, Br → Nc1cnccc1Br + isobutane, CC(C)C
Broken: C-C in CC(C)(C)c1ccncc1N 400.2, Br-H in hydrogen bromide, Br 364.7
Formed: C-Br in Nc1cnccc1Br 347.4, C-H in isobutane, CC(C)C 404.9
ΔH = 764.9 - 752.3 = 12.6 kJ/mol

COC(=O)c1ccccc1CN + methane, C → methyl acetate, COC(C)=O + aminomethylbenzene, NCc1ccccc1
Broken: C-C in COC(=O)c1ccccc1CN 446.8, C-H in methane, C 438.0
Formed: C-C in methyl acetate, COC(C)=O 395.3, C-H in aminomethylbenzene, NCc1ccccc1 470.1
ΔH = 884.8 - 865.4 = 19.4 kJ/mol

CS(=O)(=O)N1CCOC(O)C1 + ammonia, N → CS(N)(=O)=O + OC1CNCCO1
Broken: S-N in CS(=O)(=O)N1CCOC(O)C1 301.8, N-H in ammonia, N 448.6
Formed: S-N in CS(N)(=O)=O 328.2, N-H in OC1CNCCO1 403.2
ΔH = 750.4 - 731.4 = 19.0 kJ/mol